**Calculated conformers of CS[C@](O)(/N=N/c1cccnc1)[C@H]1[C@H]2C[C@H]2CN[C@]1(Br)O/C=N\O (isolated molecules, atoms numbered as in the SMILES, hydrogens last, ±0.1 kcal/mol)**

conformer	shape	energy above the lowest (kcal/mol)
1	C1-S2-C3-O4 40°; S2-C3-O4-H28 -94°; S2-C3-N5-N6 104°; N5-N6-C7-C8 12°; S2-C3-C13-C14 144°; hydrogen bond O4-H···N6 1.90 Å	0.00
2	C1-S2-C3-O4 56°; S2-C3-O4-H28 -113°; S2-C3-N5-N6 115°; N5-N6-C7-C8 -10°; S2-C3-C13-C14 -46°; hydrogen bond O4-H···N6 1.87 Å	0.83
3	C1-S2-C3-O4 41°; S2-C3-O4-H28 -106°; S2-C3-N5-N6 107°; N5-N6-C7-C8 -178°; S2-C3-C13-C14 33°; hydrogen bond O4-H···N6 1.90 Å	1.15
4	C1-S2-C3-O4 -55°; S2-C3-O4-H28 -85°; S2-C3-N5-N6 101°; N5-N6-C7-C8 -2°; S2-C3-C13-C14 55°; hydrogen bond O4-H···N6 1.96 Å	1.78
5	C1-S2-C3-O4 -52°; S2-C3-O4-H28 -55°; S2-C3-N5-N6 -25°; N5-N6-C7-C8 10°; S2-C3-C13-C14 68°; hydrogen bond O24-H···O4 2.16 Å	3.78